Computed reaction enthalpies from bond strengths (isolated molecules, 298.15 K, bond dissociation enthalpies in kcal/mol, ±0.6 kcal/mol)

NCc1cccc(NC(=O)Cc2ccccc2)c1 + ammonia, N → aniline, Nc1ccccc1 + CC(=O)Nc1cccc(CN)c1; broken C-C in NCc1cccc(NC(=O)Cc2ccccc2)c1 99.9, N-H in ammonia, N 107.2; formed C-N in aniline, Nc1ccccc1 103.9, C-H in CC(=O)Nc1cccc(CN)c1 97.9; ΔH 207.1 - 201.8 = 5.3 kcal/mol

Nc1cccc(NC(=O)CC(=O)O)c1 + bromine, BrBr → O=C(O)Br + Nc1cccc(NC(=O)CBr)c1; broken C-C in Nc1cccc(NC(=O)CC(=O)O)c1 89.2, Br-Br in bromine, BrBr 46.0; formed C-Br in O=C(O)Br 68.8, C-Br in Nc1cccc(NC(=O)CBr)c1 65.9; ΔH 135.2 - 134.7 = 0.5 kcal/mol

Nc1cccc(NC(=O)CC2CC2)c1 + bromine, BrBr → O=C(CC1CC1)Nc1cccc(Br)c1 + NBr; broken C-N in Nc1cccc(NC(=O)CC2CC2)c1 104.7, Br-Br in bromine, BrBr 46.0; formed C-Br in O=C(CC1CC1)Nc1cccc(Br)c1 82.0, N-Br in NBr 52.1; ΔH 150.7 - 134.1 = 16.6 kcal/mol

Nc1cccc(NC(=O)CC=O)c1 + hydrogen, [H][H] → NC(=O)CC=O + aniline, Nc1ccccc1; broken N-C in Nc1cccc(NC(=O)CC=O)c1 113.0, H-H in hydrogen, [H][H] 104.1; formed N-H in NC(=O)CC=O 114.3, C-H in aniline, Nc1ccccc1 112.4; ΔH 217.1 - 226.7 = -9.6 kcal/mol